## Computed tautomers (gas phase, 298.15 K, from a machine-learned potential, ±0.5 kcal/mol)

| tautomer A | tautomer B | ΔH (A to B) (kcal/mol) | ΔG (A to B) (kcal/mol) |
| --- | --- | --- | --- |
| OC(=Cc1cccs1)OCCCl | O=C(Cc1cccs1)OCCCl | -21.8 | -21.7 |
| OC(=Cc1ccncc1)OCBr | O=C(Cc1ccncc1)OCBr | -20.3 | -20.3 |
| O=C(C=C1C=CNC=C1)OCBr | O=C(Cc1ccncc1)OCBr | -11.6 | -11.4 |
| O=C(O)C=C(O)OCBr | O=C(O)CC(=O)OCBr | -7.9 | -9.2 |
| O=C(C=C(O)O)OCBr | O=C(O)CC(=O)OCBr | -6.7 | -7.9 |